# Computed isomers (isolated molecules, 298.15 K)

## C8H12N4O2S (±3 kJ/mol)

| isomer | relative enthalpy (kJ/mol) |
| --- | --- |
| O=S(=O)(N[C@H]1CCCN1)c1cncnc1 | 0.0 |
| CN(C)[C@]1(C(=O)O)Cc2snnc2CN1 | 9.8 |
| O=C(Nc1cc(S)no1)N[C@H]1CCNC1 | 23.1 |
| N[C@H](NS(=O)(=O)C1CC1)c1ccncn1 | 32.5 |
| CS[C@H]1C[C@H](C(=O)c2nnn[nH]2)CCO1 | 74.3 |
| O=S(=O)(NC1CCCC1)c1cnncn1 | 97.2 |
| CO/N=C\c1nc([C@H](/C=C\N)OC)ns1 | 197.7 |
| C=C(O/N=C(\NO)c1csnn1)C(C)C | 359.6 |

## C7H12FNO2 (±0.9 kJ/mol)

| isomer | relative enthalpy (kJ/mol) |
| --- | --- |
| C[C@H]1NC[C@H]2O[C@H](F)OC[C@@H]12 | 0.0 |
| C[C@H]1NC[C@@H]2O[C@H](F)OC[C@H]12 | 0.1 |
| C[C@H]1NC[C@H]2O[C@H](F)OC[C@H]12 | 10.2 |
| C[C@H]1NC[C@@H]2O[C@H](F)OC[C@@H]12 | 25.7 |